## Computed acidities (gas phase, 298.15 K, ±1.9 kJ/mol)

### NCCOC(=O)CO

| ion formed | atom | deprotonation enthalpy (kJ/mol) |
| --- | --- | --- |
| NCCOC(=O)[CH-]O | C | 1541 |
| NCCOC(=O)C[O-] | O | 1547 |
| [NH-]CCOC(=O)CO | N | 1615 |

### NCOC(=O)CBr

| ion formed | atom | deprotonation enthalpy (kJ/mol) |
| --- | --- | --- |
| NCOC(=O)[CH-]Br | C | 1506 |

### NCOC(=O)CC(N)=O

| ion formed | atom | deprotonation enthalpy (kJ/mol) |
| --- | --- | --- |
| NCOC(=O)[CH-]C(N)=O | C | 1439 |
| [NH-]C(=O)CC(=O)OCN | N | 1472 |

### NCOC(=O)CC=O

| ion formed | atom | deprotonation enthalpy (kJ/mol) |
| --- | --- | --- |
| NCOC(=O)[CH-]C=O | C | 1413 |

### NCOC(=O)CCO

| ion formed | atom | deprotonation enthalpy (kJ/mol) |
| --- | --- | --- |
| NCOC(=O)[CH-]CO | C | 1523 |
| NCOC(=O)CC[O-] | O | 1529 |

### NCOC(=O)CF

| ion formed | atom | deprotonation enthalpy (kJ/mol) |
| --- | --- | --- |
| NCOC(=O)[CH-]F | C | 1528 |